Effects of one substituent (computed, gas phase, 298.15 K, ±0.02 eV)

Bond dissociation enthalpy:

substituent: molecule; product; bond dissociation enthalpy (eV)
isopropyl: CC(C)c1cccc(CC(F)(F)F)c1; CC(C)c1[c]ccc(CC(F)(F)F)c1 + [H]; 4.871
2-oxopropyl: CC(=O)Cc1cccc(CC(F)(F)F)c1; CC(=O)Cc1[c]ccc(CC(F)(F)F)c1 + [H]; 4.903
acetamido: CC(=O)Nc1cccc(CC(F)(F)F)c1; CC(=O)Nc1[c]ccc(CC(F)(F)F)c1 + [H]; 4.912
carbamoyl: NC(=O)c1cccc(CC(F)(F)F)c1; NC(=O)c1[c]ccc(CC(F)(F)F)c1 + [H]; 4.831
4-methylphenyl: Cc1ccc(-c2cccc(CC(F)(F)F)c2)cc1; Cc1ccc(-c2[c]ccc(CC(F)(F)F)c2)cc1 + [H]; 4.894
H: FC(F)(F)Cc1ccccc1; FC(F)(F)Cc1cc[c]cc1 + [H]; 4.902
allyl: C=CCc1cccc(CC(F)(F)F)c1; C=CCc1[c]ccc(CC(F)(F)F)c1 + [H]; 4.903
nitrosooxy: O=NOc1cccc(CC(F)(F)F)c1; O=NOc1[c]ccc(CC(F)(F)F)c1 + [H]; 4.956

isopropyl: CC1CCN(C(C)C)CC1; C[C]1CCN(C(C)C)CC1 + [H]; 4.220
ethynyl: C#CN1CCC(C)CC1; C#CN1CC[C](C)CC1 + [H]; 4.233
mercapto: CC1CCN(S)CC1; C[C]1CCN(S)CC1 + [H]; 4.136
methoxycarbonyl: COC(=O)N1CCC(C)CC1; COC(=O)N1CC[C](C)CC1 + [H]; 4.220
tert-butyl: CC1CCN(C(C)(C)C)CC1; C[C]1CCN(C(C)(C)C)CC1 + [H]; 4.222
nitro: CC1CCN([N+](=O)[O-])CC1; C[C]1CCN([N+](=O)[O-])CC1 + [H]; 4.220
hydroxy: CC1CCN(O)CC1; C[C]1CCN(O)CC1 + [H]; 4.228
hydroxymethyl: CC1CCN(CO)CC1; C[C]1CCN(CO)CC1 + [H]; 4.226

Imine formation with methylamine with CN:

substituent: molecule; product; reaction enthalpy (eV)
chloro: O=C(CCl)COO; CN=C(CCl)COO + O; -0.103
phenyl: O=C(COO)Cc1ccccc1; CN=C(COO)Cc1ccccc1 + O; -0.032
vinyl: C=CCC(=O)COO; C=CCC(COO)=NC + O; -0.113
cyclopropyl: O=C(COO)CC1CC1; CN=C(COO)CC1CC1 + O; -0.080
isopropyl: CC(C)CC(=O)COO; CN=C(COO)CC(C)C + O; -0.066
H: CC(=O)COO; CN=C(C)COO + O; -0.088
methylsulfonyl: CS(=O)(=O)CC(=O)COO; CN=C(COO)CS(C)(=O)=O + O; -0.024